# Bond dissociation enthalpies, calculated (isolated molecules, 298.15 K, machine-learned potential, ±0.5 kcal/mol)

## C1CNc2nonc2C1

bond	radicals formed	bond dissociation enthalpy (kcal/mol)
C-H	[CH]1CNc2nonc2C1 + [H] (hydrogen atom)	100.6
C-H	[CH]1CCc2nonc2N1 + [H] (hydrogen atom)	92.0
N-H	C1C[N]c2nonc2C1 + [H] (hydrogen atom)	91.8
C-H	[CH]1CCNc2nonc21 + [H] (hydrogen atom)	88.8

## C1CNc2snnc2C1

bond	radicals formed	bond dissociation enthalpy (kcal/mol)
C-H	[CH]1CNc2snnc2C1 + [H] (hydrogen atom)	100.2
C-H	[CH]1CCc2nnsc2N1 + [H] (hydrogen atom)	91.5
N-H	C1C[N]c2snnc2C1 + [H] (hydrogen atom)	84.7
C-H	[CH]1CCNc2snnc21 + [H] (hydrogen atom)	88.2

## C1COC2CCC2C1

bond	radicals formed	bond dissociation enthalpy (kcal/mol)
C-H	[CH]1COC2CCC2C1 + [H] (hydrogen atom)	99.8
C-H	[CH]1CCC2CCC2O1 + [H] (hydrogen atom)	95.3
C-H	C1CO[C]2CCC2C1 + [H] (hydrogen atom)	97.5
C-H	[CH]1CC2CCCOC12 + [H] (hydrogen atom)	101.5
C-H	[CH]1CC2OCCCC12 + [H] (hydrogen atom)	101.4
C-H	C1COC2CC[C]2C1 + [H] (hydrogen atom)	99.5
C-H	[CH]1CCOC2CCC12 + [H] (hydrogen atom)	96.9

## C1COC2CCCC2C1

bond	radicals formed	bond dissociation enthalpy (kcal/mol)
C-H	[CH]1COC2CCCC2C1 + [H] (hydrogen atom)	99.7
C-H	[CH]1CCC2CCCC2O1 + [H] (hydrogen atom)	96.2
C-H	C1CO[C]2CCCC2C1 + [H] (hydrogen atom)	94.9
C-H	[CH]1CCC2CCCOC12 + [H] (hydrogen atom)	98.8
C-H	[CH]1CC2CCCOC2C1 + [H] (hydrogen atom)	96.5
C-H	[CH]1CCC2OCCCC12 + [H] (hydrogen atom)	96.5
C-H	C1COC2CCC[C]2C1 + [H] (hydrogen atom)	96.2
C-H	[CH]1CCOC2CCCC12 + [H] (hydrogen atom)	98.3

## C1COC2CCOC2C1

bond	radicals formed	bond dissociation enthalpy (kcal/mol)
C-H	[CH]1COC2CCOC2C1 + [H] (hydrogen atom)	100.4
C-H	[CH]1CCC2OCCC2O1 + [H] (hydrogen atom)	96.3
C-H	C1CO[C]2CCOC2C1 + [H] (hydrogen atom)	98.5
C-H	[CH]1COC2CCCOC12 + [H] (hydrogen atom)	100.3
C-H	[CH]1CC2OCCCC2O1 + [H] (hydrogen atom)	94.1
C-H	C1COC2CCO[C]2C1 + [H] (hydrogen atom)	93.5
C-H	[CH]1CCOC2CCOC12 + [H] (hydrogen atom)	99.9

## C1COC2CCSC2C1

bond	radicals formed	bond dissociation enthalpy (kcal/mol)
C-H	[CH]1COC2CCSC2C1 + [H] (hydrogen atom)	101.1
C-H	[CH]1CCC2SCCC2O1 + [H] (hydrogen atom)	96.3
C-H	C1CO[C]2CCSC2C1 + [H] (hydrogen atom)	95.8
C-H	[CH]1CSC2CCCOC12 + [H] (hydrogen atom)	101.2
C-H	[CH]1CC2OCCCC2S1 + [H] (hydrogen atom)	92.5
C-H	C1COC2CCS[C]2C1 + [H] (hydrogen atom)	91.2
C-H	[CH]1CCOC2CCSC12 + [H] (hydrogen atom)	97.6